Bond strengths, calculated (isolated molecules, 298.15 K, some bonds left out, ±0.02 eV)

**CC(C)C(O)(O)CC=O**

bond: radicals formed | bond dissociation enthalpy (eV)
C-C: CC(C)[C](O)O + [CH2]C=O | 3.557
C-C: isopropyl radical, C[CH]C + O=CC[C](O)O | 3.664
C-C: [CH2]C(O)(O)C(C)C + formyl radical, [CH]=O | 3.709
C-C: methyl radical, [CH3] + C[CH]C(O)(O)CC=O | 3.854
C-H: CC(C)C(O)(O)C[C]=O + hydrogen atom, [H] | 3.896
C-H: CC(C)C(O)(O)[CH]C=O + hydrogen atom, [H] | 4.087
C-H: C[C](C)C(O)(O)CC=O + hydrogen atom, [H] | 4.218
C-O: CC(C)[C](O)CC=O + hydroxyl radical, [OH] | 4.297
C-H: [CH2]C(C)C(O)(O)CC=O + hydrogen atom, [H] | 4.373
O-H: CC(C)C([O])(O)CC=O + hydrogen atom, [H] | 4.666

**CC(C)C(O)(O)CCN**

C-C: isopropyl radical, C[CH]C + NCC[C](O)O | 3.657
C-C: [CH2]C(O)(O)C(C)C + [CH2]N | 3.769
C-N: [CH2]CC(O)(O)C(C)C + amino radical, [NH2] | 3.855
C-C: methyl radical, [CH3] + C[CH]C(O)(O)CCN | 3.867
C-C: CC(C)[C](O)O + [CH2]CN | 3.980
C-H: CC(C)C(O)(O)C[CH]N + hydrogen atom, [H] | 4.006
C-H: C[C](C)C(O)(O)CCN + hydrogen atom, [H] | 4.209
C-O: CC(C)[C](O)CCN + hydroxyl radical, [OH] | 4.293
N-H: CC(C)C(O)(O)CC[NH] + hydrogen atom, [H] | 4.352
C-H: [CH2]C(C)C(O)(O)CCN + hydrogen atom, [H] | 4.374
C-H: CC(C)C(O)(O)[CH]CN + hydrogen atom, [H] | 4.401
O-H: CC(C)C([O])(O)CCN + hydrogen atom, [H] | 4.663

**CC(C)C(O)(O)Cc1ccccc1**

C-C: CC(C)[C](O)O + benzyl radical, [CH2]c1ccccc1 | 3.344
C-C: isopropyl radical, C[CH]C + O[C](O)Cc1ccccc1 | 3.799
C-C: methyl radical, [CH3] + C[CH]C(O)(O)Cc1ccccc1 | 3.844
C-H: CC(C)C(O)(O)[CH]c1ccccc1 + hydrogen atom, [H] | 3.977
C-H: C[C](C)C(O)(O)Cc1ccccc1 + hydrogen atom, [H] | 4.250
C-O: CC(C)[C](O)Cc1ccccc1 + hydroxyl radical, [OH] | 4.347
C-H: [CH2]C(C)C(O)(O)Cc1ccccc1 + hydrogen atom, [H] | 4.406
C-C: [CH2]C(O)(O)C(C)C + phenyl radical, [c]1ccccc1 | 4.552
O-H: CC(C)C([O])(O)Cc1ccccc1 + hydrogen atom, [H] | 4.613
C-H: CC(C)C(O)(O)Cc1c[c]ccc1 + hydrogen atom, [H] | 4.879
C-H: CC(C)C(O)(O)Cc1[c]cccc1 + hydrogen atom, [H] | 4.890
C-H: CC(C)C(O)(O)Cc1cc[c]cc1 + hydrogen atom, [H] | 4.893

**CC(C)CC(O)(O)CCO**

C-C: [CH2]C(C)C + OCC[C](O)O | 3.700
C-C: methyl radical, [CH3] + C[CH]CC(O)(O)CCO | 3.718
C-C: isopropyl radical, C[CH]C + [CH2]C(O)(O)CCO | 3.772
C-C: CC(C)C[C](O)O + [CH2]CO | 3.860
C-C: [CH2]C(O)(O)CC(C)C + [CH2]O | 3.887
C-H: CC(C)CC(O)(O)C[CH]O + hydrogen atom, [H] | 3.998
C-H: C[C](C)CC(O)(O)CCO + hydrogen atom, [H] | 4.106
C-O: [CH2]CC(O)(O)CC(C)C + hydroxyl radical, [OH] | 4.144
C-O: CC(C)C[C](O)CCO + hydroxyl radical, [OH] | 4.219
C-H: CC(C)[CH]C(O)(O)CCO + hydrogen atom, [H] | 4.293
C-H: [CH2]C(C)CC(O)(O)CCO + hydrogen atom, [H] | 4.401
C-H: CC(C)CC(O)(O)[CH]CO + hydrogen atom, [H] | 4.430
O-H: CC(C)CC(O)(O)CC[O] + hydrogen atom, [H] | 4.547
O-H: CC(C)CC([O])(O)CCO + hydrogen atom, [H] | 4.580

**CC(C)CC(O)(O)CN**

C-C: CC(C)C[C](O)O + [CH2]N | 3.626
C-C: methyl radical, [CH3] + C[CH]CC(O)(O)CN | 3.751
C-C: [CH2]C(C)C + NC[C](O)O | 3.792
C-C: isopropyl radical, C[CH]C + [CH2]C(O)(O)CN | 3.794
C-N: [CH2]C(O)(O)CC(C)C + amino radical, [NH2] | 3.933
C-H: CC(C)CC(O)(O)[CH]N + hydrogen atom, [H] | 4.116
C-H: C[C](C)CC(O)(O)CN + hydrogen atom, [H] | 4.149
C-O: CC(C)C[C](O)CN + hydroxyl radical, [OH] | 4.263
C-H: CC(C)[CH]C(O)(O)CN + hydrogen atom, [H] | 4.340
C-H: [CH2]C(C)CC(O)(O)CN + hydrogen atom, [H] | 4.394
N-H: CC(C)CC(O)(O)C[NH] + hydrogen atom, [H] | 4.426
O-H: CC(C)CC([O])(O)CN + hydrogen atom, [H] | 4.678

**CC(N)(O)O**

C-C: methyl radical, [CH3] + N[C](O)O | 3.842
C-N: C[C](O)O + amino radical, [NH2] | 3.978
C-O: C[C](N)O + hydroxyl radical, [OH] | 4.388
C-H: [CH2]C(N)(O)O + hydrogen atom, [H] | 4.472
N-H: CC([NH])(O)O + hydrogen atom, [H] | 4.512
O-H: CC(N)([O])O + hydrogen atom, [H] | 4.590

**CC(O)(O)B(O)O**

C-C: methyl radical, [CH3] + OB(O)[C](O)O | 3.214
C-O: C[C](O)B(O)O + hydroxyl radical, [OH] | 3.719
C-B: C[C](O)O + O[B]O | 4.161
O-H: CC([O])(O)B(O)O + hydrogen atom, [H] | 4.262
C-H: [CH2]C(O)(O)B(O)O + hydrogen atom, [H] | 4.426
B-O: CC(O)(O)[B]O + hydroxyl radical, [OH] | 6.557

**CC(O)(O)Br**

C-Br: C[C](O)O + bromine atom, [Br] | 2.986
C-C: methyl radical, [CH3] + O[C](O)Br | 3.867
C-O: C[C](O)Br + hydroxyl radical, [OH] | 4.260
C-H: [CH2]C(O)(O)Br + hydrogen atom, [H] | 4.409